# Reaction energies, calculated (gas phase, 298.15 K, machine-learned potential, ±4 kJ/mol)

| reaction | type | ΔH (kJ/mol) | Gibbs energy of reaction (kJ/mol) | log10 K |
| --- | --- | --- | --- | --- |
| CS(=O)(=O)NCCl + O=C=O → O=C(O)CS(=O)(=O)NCCl | reverse of the loss of carbon dioxide | 39 | 86 | -15.1 |
| CNC(=O)CS(=O)(=O)NCCl + O → O=C(O)CS(=O)(=O)NCCl + CN | reverse of the condensation of the acid with methylamine | 39 | 36 | -6.4 |
| O=C(O)CS(=O)(=O)NC(Cl)Cl + Cl → O=C(O)CS(=O)(=O)NCCl + ClCl | reverse of the chlorination of a saturated carbon | 101 | 98 | -17.1 |
| CCS(=O)(=O)NCCl + O=CO → O=C(O)CS(=O)(=O)NCCl + C | reverse of the exchange of groups with methane | -24 | -14 | 2.4 |
| CCc1nc(NC(C)=O)cc(S(C)(=O)=O)c1[N+](=O)[O-] + O → CCc1cc(S(C)(=O)=O)cc(NC(C)=O)n1 + O[N+](=O)[O-] | reverse of the nitration of the aromatic ring with nitric acid | 91 | 82 | -14.4 |
| CCc1cc(S(C)(=O)=O)c(Cl)c(NC(C)=O)n1 + Cl → CCc1cc(S(C)(=O)=O)cc(NC(C)=O)n1 + ClCl | reverse of the chlorination of the aromatic ring | 91 | 84 | -14.7 |
| CCc1cc(S(C)(=O)=O)cc(NC(=O)CCl)n1 + Cl → CCc1cc(S(C)(=O)=O)cc(NC(C)=O)n1 + ClCl | reverse of the chlorination of a saturated carbon | 109 | 103 | -18.1 |
| CCc1cc(S(C)(=O)=O)c([N+](=O)[O-])c(NC(C)=O)n1 + O → CCc1cc(S(C)(=O)=O)cc(NC(C)=O)n1 + O[N+](=O)[O-] | reverse of the nitration of the aromatic ring with nitric acid | 72 | 61 | -10.7 |
| CC(C)(C)c1cnc(C(=O)O)nc1 + CO → COC(=O)c1ncc(C(C)(C)C)cn1 + O | reverse of the hydrolysis of the C(=O)-O bond | -11 | -7 | 1.1 |
| COC(=O)c1ncc(C(C)(C)C)c([N+](=O)[O-])n1 + O → COC(=O)c1ncc(C(C)(C)C)cn1 + O[N+](=O)[O-] | reverse of the nitration of the aromatic ring with nitric acid | 96 | 89 | -15.5 |
| CC(C)(C)c1cnc(C(=O)OCCl)nc1 + Cl → COC(=O)c1ncc(C(C)(C)C)cn1 + ClCl | reverse of the chlorination of a saturated carbon | 118 | 114 | -20.0 |
| COC(=O)c1ncc(C(C)(C)C)c(Cl)n1 + Cl → COC(=O)c1ncc(C(C)(C)C)cn1 + ClCl | reverse of the chlorination of the aromatic ring | 116 | 112 | -19.6 |